Vibrations, calculated (gas phase, harmonic)

CS[C@@]1(P(C)C)CS[C@@]2(C(F)(F)F)O[C@@](C)(Sc3nnco3)N[C@H]12, C12H17F3N3O2PS3

Harmonic vibrations (cm^-1): 26, 38, 44, 51, 64, 74, 81, 100, 101, 122, 139, 155, 173, 178, 183, 192, 195, 213, 242, 243, 256, 264, 280, 286, 291, 299, 324, 337, 344, 368, 377, 387, 418, 463, 508, 519, 536, 555, 571, 617, 636, 658, 674, 695, 714, 724, 730, 735, 748, 767, 795, 810, 835, 865, 871, 881, 910, 953, 955, 957, 968, 971, 972, 980, 987, 1005, 1006, 1049, 1072, 1124, 1132, 1138, 1173, 1177, 1196, 1212, 1225, 1233, 1262, 1285, 1294, 1297, 1322, 1336, 1358, 1374, 1418, 1425, 1462, 1467, 1471, 1476, 1477, 1481, 1489, 1491, 1499, 1504, 1514, 1548, 3035, 3037, 3043, 3055, 3064, 3082, 3124, 3124, 3132, 3133, 3134, 3139, 3141, 3146, 3151, 3294, 3503
Zero-point energy: 186.9 kcal/mol
Entropy at 298.15 K (vibrations below 60 cm^-1 counted as 60): 707.1 J/(mol K)
Rotational constants (GHz): 0.306, 0.146, 0.131

CS[C@@]1(P(C)C)CS[C@@]2(C(F)(F)F)O[C@](C)(Sc3nnco3)N[C@H]12, C12H17F3N3O2PS3

Harmonic vibrations (cm^-1): 27, 41, 51, 58, 66, 76, 84, 104, 110, 128, 149, 159, 170, 178, 183, 201, 206, 216, 221, 231, 239, 264, 266, 281, 288, 296, 305, 336, 338, 358, 368, 390, 437, 460, 507, 527, 532, 551, 578, 606, 630, 642, 673, 692, 703, 720, 728, 734, 738, 779, 790, 832, 841, 869, 881, 890, 908, 941, 952, 960, 960, 968, 969, 972, 996, 1001, 1002, 1056, 1076, 1115, 1119, 1135, 1171, 1190, 1201, 1208, 1218, 1228, 1236, 1286, 1295, 1304, 1318, 1333, 1354, 1375, 1412, 1416, 1458, 1465, 1467, 1470, 1474, 1480, 1484, 1488, 1497, 1498, 1507, 1571, 2991, 3035, 3037, 3044, 3044, 3078, 3121, 3121, 3129, 3131, 3132, 3136, 3140, 3141, 3159, 3301, 3523
Zero-point energy: 186.6 kcal/mol
Entropy at 298.15 K (vibrations below 60 cm^-1 counted as 60): 706.8 J/(mol K)
Rotational constants (GHz): 0.266, 0.150, 0.131